**Electron affinities of radicals (computed, isolated molecules, 298.15 K, from a machine-learned potential, ±2 kJ/mol)**

radical                 anion                    electron affinity (kJ/mol)
COC(=O)c1nccc(C[NH])n1  COC(=O)c1nccc(C[NH-])n1  140